Calculated proton affinities (gas phase, 298.15 K, machine-learned potential, ±0.6 kcal/mol)

**CSc1c[nH]c2cc(O)ccc12**

ion formed                  atom  proton affinity (kcal/mol)
C[SH+]c1c[nH]c2cc(O)ccc12   S     208.2
CSc1c[nH]c2cc([OH2+])ccc12  O     183.5

**CSc1c[nH]c2cc([N+](=O)[O-])ccc12**

ion formed                            atom  proton affinity (kcal/mol)
C[SH+]c1c[nH]c2cc([N+](=O)[O-])ccc12  S     199.3

**CSc1ccc2c(-c3ccccc3)c[nH]c2c1**

ion formed                         atom  proton affinity (kcal/mol)
C[SH+]c1ccc2c(-c3ccccc3)c[nH]c2c1  S     208.9

**CSc1ccc2c(Br)c[nH]c2c1**

ion formed                  atom  proton affinity (kcal/mol)
C[SH+]c1ccc2c(Br)c[nH]c2c1  S     205.9

**CSc1ccc2c(C(C)=O)c[nH]c2c1**

ion formed                      atom  proton affinity (kcal/mol)
CSc1ccc2c(C(C)=[OH+])c[nH]c2c1  O     220.5
C[SH+]c1ccc2c(C(C)=O)c[nH]c2c1  S     206.4

**CSc1ccc2c(C(C)C)c[nH]c2c1**

ion formed                     atom  proton affinity (kcal/mol)
C[SH+]c1ccc2c(C(C)C)c[nH]c2c1  S     210.5

**CSc1ccc2c(C(F)(F)F)c[nH]c2c1**

ion formed                        atom  proton affinity (kcal/mol)
C[SH+]c1ccc2c(C(F)(F)F)c[nH]c2c1  S     203.3

**CSc1ccc2c(C)c[nH]c2c1**

ion formed                 atom  proton affinity (kcal/mol)
C[SH+]c1ccc2c(C)c[nH]c2c1  S     209.7